Computed electron affinities of radicals (gas phase, 298.15 K, machine-learned potential, ±3 kJ/mol)

radical,anion,electron affinity (kJ/mol)
CSC1C[C](Cc2ccccc2)C(=O)O1,CSC1C[C-](Cc2ccccc2)C(=O)O1,196